**Computed isomers of C13H16O2 (isolated molecules, 298.15 K, machine-learned potential, ±3 kJ/mol)**

isomer,ΔH relative to the lowest isomer listed (kJ/mol)
C=C[C@H](C[C@@H](C=C)[C@@H]1CO1)c1ccco1,397.1
C=C[C@H](O)C[C@H](C=C)Oc1ccccc1,253.9
COC(=O)[C@H]1CCC[C@@H]1c1ccccc1,64.5
CC(C)[C@H]1C(=O)OC[C@@H]1c1ccccc1,48.7
CC[C@H]1COC(=O)[C@@H]1c1ccc(C)cc1,46.8
O=C(O)[C@H]1CCCC[C@@H]1c1ccccc1,0.0